Vibrations of C=C(/C=C\c1ccncc1)c1ccc(Cl)cc1, C15H12ClN (calculated, gas phase, harmonic)

Frequencies (harmonic, cm-1): 21, 35, 64, 79, 87, 141, 179, 203, 260, 274, 311, 372, 387, 410, 416, 425, 493, 508, 539, 600, 627, 650, 675, 684, 740, 747, 764, 767, 791, 815, 843, 851, 870, 888, 920, 961, 968, 982, 985, 994, 1002, 1007, 1034, 1090, 1105, 1116, 1122, 1134, 1197, 1209, 1232, 1242, 1281, 1296, 1324, 1353, 1360, 1420, 1427, 1440, 1462, 1528, 1531, 1594, 1608, 1632, 1644, 1649, 1678, 3145, 3149, 3165, 3170, 3173, 3184, 3189, 3191, 3202, 3212, 3213, 3243
Zero-point energy: 141.9 kcal/mol
Entropy at 298.15 K (vibrations below 60 cm^-1 counted as 60): 503.4 J/(mol K)
Rotational constants (GHz): 0.544, 0.387, 0.265